Bond dissociation enthalpies (calculated, isolated molecules, 298.15 K, from a machine-learned potential, ±0.02 eV):

**CN1CC(S)CC1=O**

{"bond": "C-S", "radicals_formed": "CN1C[CH]CC1=O + [SH]", "bond_dissociation_enthalpy_ev": 3.122}
{"bond": "S-H", "radicals_formed": "CN1CC([S])CC1=O + [H]", "bond_dissociation_enthalpy_ev": 3.799}
{"bond": "C-H", "radicals_formed": "CN1[CH]C(S)CC1=O + [H]", "bond_dissociation_enthalpy_ev": 3.937}
{"bond": "C-H", "radicals_formed": "CN1C[C](S)CC1=O + [H]", "bond_dissociation_enthalpy_ev": 4.008}
{"bond": "C-H", "radicals_formed": "[CH2]N1CC(S)CC1=O + [H]", "bond_dissociation_enthalpy_ev": 4.041}
{"bond": "C-N", "radicals_formed": "[CH3] + O=C1CC(S)C[N]1", "bond_dissociation_enthalpy_ev": 4.088}
{"bond": "C-H", "radicals_formed": "CN1CC(S)[CH]C1=O + [H]", "bond_dissociation_enthalpy_ev": 4.097}

**CN1CCCC1=O**

{"bond": "C-H", "radicals_formed": "CN1[CH]CCC1=O + [H]", "bond_dissociation_enthalpy_ev": 4.005}
{"bond": "C-H", "radicals_formed": "[CH2]N1CCCC1=O + [H]", "bond_dissociation_enthalpy_ev": 4.036}
{"bond": "C-N", "radicals_formed": "[CH3] + O=C1CCC[N]1", "bond_dissociation_enthalpy_ev": 4.070}
{"bond": "C-H", "radicals_formed": "CN1CC[CH]C1=O + [H]", "bond_dissociation_enthalpy_ev": 4.124}
{"bond": "C-H", "radicals_formed": "CN1C[CH]CC1=O + [H]", "bond_dissociation_enthalpy_ev": 4.249}

**COC(=O)C1CC(=O)N(Br)C1**

{"bond": "Br-N", "radicals_formed": "COC(=O)C1C[N]C(=O)C1 + [Br]", "bond_dissociation_enthalpy_ev": 2.343}
{"bond": "C-O", "radicals_formed": "[CH3] + [O]C(=O)C1CC(=O)N(Br)C1", "bond_dissociation_enthalpy_ev": 3.861}
{"bond": "C-C", "radicals_formed": "CO[C]=O + O=C1C[CH]CN1Br", "bond_dissociation_enthalpy_ev": 3.953}
{"bond": "C-H", "radicals_formed": "COC(=O)[C]1CC(=O)N(Br)C1 + [H]", "bond_dissociation_enthalpy_ev": 3.956}
{"bond": "C-H", "radicals_formed": "COC(=O)C1[CH]N(Br)C(=O)C1 + [H]", "bond_dissociation_enthalpy_ev": 4.085}
{"bond": "C-H", "radicals_formed": "COC(=O)C1[CH]C(=O)N(Br)C1 + [H]", "bond_dissociation_enthalpy_ev": 4.165}
{"bond": "C-H", "radicals_formed": "[CH2]OC(=O)C1CC(=O)N(Br)C1 + [H]", "bond_dissociation_enthalpy_ev": 4.332}
{"bond": "C-O", "radicals_formed": "C[O] + O=[C]C1CC(=O)N(Br)C1", "bond_dissociation_enthalpy_ev": 4.408}

**COC(=O)C1CC(=O)N(C#N)C1**

{"bond": "C-C", "radicals_formed": "CO[C]=O + N#CN1C[CH]CC1=O", "bond_dissociation_enthalpy_ev": 3.912}
{"bond": "C-O", "radicals_formed": "[CH3] + N#CN1CC(C([O])=O)CC1=O", "bond_dissociation_enthalpy_ev": 3.917}
{"bond": "C-H", "radicals_formed": "COC(=O)[C]1CC(=O)N(C#N)C1 + [H]", "bond_dissociation_enthalpy_ev": 3.944}
{"bond": "C-H", "radicals_formed": "COC(=O)C1[CH]C(=O)N(C#N)C1 + [H]", "bond_dissociation_enthalpy_ev": 4.129}
{"bond": "C-H", "radicals_formed": "COC(=O)C1[CH]N(C#N)C(=O)C1 + [H]", "bond_dissociation_enthalpy_ev": 4.136}
{"bond": "C-H", "radicals_formed": "[CH2]OC(=O)C1CC(=O)N(C#N)C1 + [H]", "bond_dissociation_enthalpy_ev": 4.341}
{"bond": "C-O", "radicals_formed": "C[O] + N#CN1CC([C]=O)CC1=O", "bond_dissociation_enthalpy_ev": 4.423}
{"bond": "C-N", "radicals_formed": "COC(=O)C1C[N]C(=O)C1 + [C]#N", "bond_dissociation_enthalpy_ev": 5.007}

**COC(=O)C1CC(=O)N(C(=O)O)C1**

{"bond": "C-O", "radicals_formed": "[CH3] + [O]C(=O)C1CC(=O)N(C(=O)O)C1", "bond_dissociation_enthalpy_ev": 3.898}
{"bond": "C-C", "radicals_formed": "CO[C]=O + O=C(O)N1C[CH]CC1=O", "bond_dissociation_enthalpy_ev": 3.916}
{"bond": "C-H", "radicals_formed": "COC(=O)[C]1CC(=O)N(C(=O)O)C1 + [H]", "bond_dissociation_enthalpy_ev": 3.948}
{"bond": "C-H", "radicals_formed": "COC(=O)C1[CH]N(C(=O)O)C(=O)C1 + [H]", "bond_dissociation_enthalpy_ev": 4.148}
{"bond": "C-H", "radicals_formed": "COC(=O)C1[CH]C(=O)N(C(=O)O)C1 + [H]", "bond_dissociation_enthalpy_ev": 4.170}
{"bond": "C-H", "radicals_formed": "[CH2]OC(=O)C1CC(=O)N(C(=O)O)C1 + [H]", "bond_dissociation_enthalpy_ev": 4.342}
{"bond": "C-O", "radicals_formed": "C[O] + O=[C]C1CC(=O)N(C(=O)O)C1", "bond_dissociation_enthalpy_ev": 4.420}
{"bond": "C-N", "radicals_formed": "COC(=O)C1C[N]C(=O)C1 + O=[C]O", "bond_dissociation_enthalpy_ev": 4.610}
{"bond": "C-O", "radicals_formed": "COC(=O)C1CC(=O)N([C]=O)C1 + [OH]", "bond_dissociation_enthalpy_ev": 4.946}
{"bond": "O-H", "radicals_formed": "COC(=O)C1CC(=O)N(C([O])=O)C1 + [H]", "bond_dissociation_enthalpy_ev": 5.012}

**COC(=O)C1CC(=O)N(C(C)=O)C1**

{"bond": "C-O", "radicals_formed": "[CH3] + CC(=O)N1CC(C([O])=O)CC1=O", "bond_dissociation_enthalpy_ev": 3.865}
{"bond": "C-C", "radicals_formed": "CO[C]=O + CC(=O)N1C[CH]CC1=O", "bond_dissociation_enthalpy_ev": 3.926}
{"bond": "C-H", "radicals_formed": "COC(=O)[C]1CC(=O)N(C(C)=O)C1 + [H]", "bond_dissociation_enthalpy_ev": 3.935}
{"bond": "C-C", "radicals_formed": "COC(=O)C1CC(=O)N([C]=O)C1 + [CH3]", "bond_dissociation_enthalpy_ev": 3.964}
{"bond": "C-H", "radicals_formed": "COC(=O)C1[CH]N(C(C)=O)C(=O)C1 + [H]", "bond_dissociation_enthalpy_ev": 4.105}
{"bond": "C-H", "radicals_formed": "COC(=O)C1[CH]C(=O)N(C(C)=O)C1 + [H]", "bond_dissociation_enthalpy_ev": 4.167}
{"bond": "C-H", "radicals_formed": "[CH2]C(=O)N1CC(C(=O)OC)CC1=O + [H]", "bond_dissociation_enthalpy_ev": 4.242}
{"bond": "C-N", "radicals_formed": "COC(=O)C1C[N]C(=O)C1 + C[C]=O", "bond_dissociation_enthalpy_ev": 4.305}
{"bond": "C-H", "radicals_formed": "[CH2]OC(=O)C1CC(=O)N(C(C)=O)C1 + [H]", "bond_dissociation_enthalpy_ev": 4.333}
{"bond": "C-O", "radicals_formed": "C[O] + CC(=O)N1CC([C]=O)CC1=O", "bond_dissociation_enthalpy_ev": 4.402}